Tautomers, calculated (isolated molecules, 298.15 K, ±1.7 to 4 kJ/mol)

| tautomer A | tautomer B | ΔH (A to B) (kJ/mol) | ΔG (A to B) (kJ/mol) | B at equilibrium (%) |
| --- | --- | --- | --- | --- |
| C=Cc1cc(C(N)=O)on1 | C=Cc1cc(C(=N)O)on1 | 51 | 53 | <1 |
| CC(=O)Nc1cccc(NC(=O)CCN)c1 | CC(O)=Nc1cccc(NC(=O)CCN)c1 | 46 | 47 | <1 |
| CC(=O)Nc1cccc(NC(=O)CCN)c1 | C=C(O)Nc1cccc(N=C(O)CCN)c1 | 158 | 161 | <1 |
| CC(=O)Nc1cccc(NC(=O)CCN)c1 | CC(=O)Nc1cccc(N=C(O)CCN)c1 | 54 | 55 | <1 |
| CC(=O)Nc1cccc(NC(=O)CCN)c1 | C=C(O)Nc1cccc(NC(=O)CCN)c1 | 105 | 108 | <1 |
| CC(=O)Oc1ccc2nc(CO)[nH]c2c1 | C=C(O)Oc1ccc2nc(CO)[nH]c2c1 | 101 | 103 | <1 |
| CC(=O)Oc1ccc2nc(CO)[nH]c2c1 | C=C(O)Oc1ccc2[nH]c(CO)nc2c1 | 101 | 104 | <1 |
| CC(=O)Oc1ccc2nc(CO)[nH]c2c1 | CC(=O)Oc1ccc2[nH]c(CO)nc2c1 | 0 | 0 | 45 |
| COc1ccc(C=CN)cc1 | COc1ccc(CC=N)cc1 | 5 | 4 | 19 |
| NC1CCN(C(=O)CO)CC1 | NC1CCN(C(O)=CO)CC1 | 103 | 102 | <1 |
| NC1CCN(C(=O)CO)CC1 | NC1CCN(C(O)C=O)CC1 | 74 | 73 | <1 |
| O=CC1CCCC(S)N1 | OC=C1CCCC(S)N1 | 22 | 20 | <1 |
| C=CCc1ccc(CC(C)=O)s1 | C=CCc1ccc(C=C(C)O)s1 | 24 | 27 | <1 |
| C=CCc1ccc(CC(C)=O)s1 | C=CCc1ccc(CC(=C)O)s1 | 48 | 51 | <1 |
| CC(=O)NCC=CCC(C)(C)C | CC(O)=NCC=CCC(C)(C)C | 53 | 55 | <1 |
| CC(=O)NCC=CCC(C)(C)C | C=C(O)NCC=CCC(C)(C)C | 102 | 105 | <1 |
| O=C(O)c1c(N=Cc2cnc[nH]2)cc(Cl)cc1C(F)(F)F | O=C(O)c1c(N=Cc2c[nH]cn2)cc(Cl)cc1C(F)(F)F | 8 | 12 | <1 |
| O=C(O)c1c(N=Cc2cnc[nH]2)cc(Cl)cc1C(F)(F)F | O=C(O)C1C(C(F)(F)F)=CC(Cl)=CC1=NC=C1C=NC=N1 | 169 | 168 | <1 |
| O=C(O)c1c(N=Cc2cnc[nH]2)cc(Cl)cc1C(F)(F)F | O=C(O)c1c(NC=C2C=NC=N2)cc(Cl)cc1C(F)(F)F | 37 | 39 | <1 |
| O=C(O)c1c(N=Cc2cnc[nH]2)cc(Cl)cc1C(F)(F)F | O=C(O)c1c(N=CC2C=NC=N2)cc(Cl)cc1C(F)(F)F | 102 | 101 | <1 |
| NCC1CCN([N+](=O)[O-])C(=O)C1 | NCC1C=C(O)N([N+](=O)[O-])CC1 | 54 | 56 | <1 |
| CC(=O)OCC(N)(O)CN | C=C(O)OCC(N)(O)CN | 104 | 108 | <1 |
| CC(C)(C)c1cc(S)nc(-c2ccccc2)n1 | CC(C)(C)c1cc(=S)[nH]c(-c2ccccc2)n1 | 4 | 5 | 12 |
| CC(C)(C)c1cc(S)nc(-c2ccccc2)n1 | CC(C)(C)c1cc(=S)nc(-c2ccccc2)[nH]1 | 48 | 48 | <1 |
| CC(C)(C)c1cc(S)nc(-c2ccccc2)n1 | CC(C)(C)C1=NC(c2ccccc2)=NC(=S)C1 | 99 | 98 | <1 |